**Conformers (calculated, gas phase, atoms numbered as in the SMILES, hydrogens last, ±0.1 kcal/mol)**

COC(=O)c1ccnc(S(C)(=O)=O)c1:

conformer: shape | relative energy (kcal/mol)
1: C1-O2-C3-O4 0°; O2-C3-C5-C6 180°; N8-C9-S10-C11 -47° | 0.00
2: C1-O2-C3-O4 0°; O2-C3-C5-C6 3°; N8-C9-S10-C11 46° | 0.60
3: C1-O2-C3-O4 0°; O2-C3-C5-C6 0°; N8-C9-S10-C11 0° | 1.33

O=S(=O)(Nc1cccs1)c1cncc2ccccc12:

1: O1-S2-N4-C5 -171°; S2-N4-C5-C6 -72°; O1-S2-C10-C11 -143° | 0.00
2: O1-S2-N4-C5 -178°; S2-N4-C5-C6 -76°; O1-S2-C10-C11 13° | 0.02
3: O1-S2-N4-C5 56°; S2-N4-C5-C6 97°; O1-S2-C10-C11 149° | 0.65
4: O1-S2-N4-C5 -176°; S2-N4-C5-C6 100°; O1-S2-C10-C11 13° | 0.65

CC(C)(C)[C@@]1(C(=O)O[Si](C)(C)C)CCCCO1:

1: C1-C2-C5-C6 -70°; C2-C5-C6-O7 83°; C5-C6-O8-Si9 178°; C6-O8-Si9-C10 61°; C2 on C5 equatorial; C6 on C5 axial | 0.00
2: C1-C2-C5-C6 47°; C2-C5-C6-O7 -100°; C5-C6-O8-Si9 -179°; C6-O8-Si9-C10 62°; C2 on C5 equatorial; C6 on C5 axial | 0.39
3: C1-C2-C5-C6 167°; C2-C5-C6-O7 -98°; C5-C6-O8-Si9 -177°; C6-O8-Si9-C10 62° | 5.22
4: C1-C2-C5-C6 65°; C2-C5-C6-O7 87°; C5-C6-O8-Si9 177°; C6-O8-Si9-C10 -63° | 5.37

CCCC(=O)N(C)CCC(C)=O:

1: C1-C2-C3-C4 179°; C2-C3-C4-O5 0°; C3-C4-N6-C7 -13°; C4-N6-C8-C9 91°; N6-C8-C9-C10 -53° | 0.00
2: C1-C2-C3-C4 56°; C2-C3-C4-O5 -104°; C3-C4-N6-C7 13°; C4-N6-C8-C9 71°; N6-C8-C9-C10 65° | 0.42
3: C1-C2-C3-C4 -176°; C2-C3-C4-O5 95°; C3-C4-N6-C7 7°; C4-N6-C8-C9 75°; N6-C8-C9-C10 67° | 0.58
4: C1-C2-C3-C4 72°; C2-C3-C4-O5 9°; C3-C4-N6-C7 -177°; C4-N6-C8-C9 -89°; N6-C8-C9-C10 180° | 2.27
5: C1-C2-C3-C4 180°; C2-C3-C4-O5 -1°; C3-C4-N6-C7 -177°; C4-N6-C8-C9 -89°; N6-C8-C9-C10 179° | 2.31

CCC[C@@H](O)[C@H](O)[N+](=O)[O-]:

1: C1-C2-C3-C4 180°; C2-C3-C4-O5 61°; C3-C4-O5-H19 -175°; C3-C4-C6-O7 -75°; C4-C6-O7-H21 -33°; hydrogen bond O5-H···O9 2.24 Å; hydrogen bond O7-H···O5 2.11 Å | 0.00
2: C1-C2-C3-C4 -174°; C2-C3-C4-O5 174°; C3-C4-O5-H19 61°; C3-C4-C6-O7 -64°; C4-C6-O7-H21 -127°; hydrogen bond O7-H···O10 1.92 Å | 1.30
3: C1-C2-C3-C4 -178°; C2-C3-C4-O5 65°; C3-C4-O5-H19 67°; C3-C4-C6-O7 69°; C4-C6-O7-H21 -147°; hydrogen bond O5-H···O9 2.15 Å; hydrogen bond O7-H···O10 2.03 Å | 1.42
4: C1-C2-C3-C4 -57°; C2-C3-C4-O5 178°; C3-C4-O5-H19 61°; C3-C4-C6-O7 -64°; C4-C6-O7-H21 -127°; hydrogen bond O7-H···O9 1.93 Å | 1.66
5: C1-C2-C3-C4 174°; C2-C3-C4-O5 -61°; C3-C4-O5-H19 175°; C3-C4-C6-O7 -178°; C4-C6-O7-H21 -78° | 1.90

NC[C@@H]1C[C@H](C=O)C(=O)O1:

1: H11-N1-C2-C3 -91°; N1-C2-C3-C4 53°; C4-C5-C6-O7 23° | 0.00
2: H11-N1-C2-C3 72°; N1-C2-C3-C4 58°; C4-C5-C6-O7 13° | 0.79
3: H11-N1-C2-C3 -65°; N1-C2-C3-C4 -178°; C4-C5-C6-O7 10° | 0.80
4: H11-N1-C2-C3 -55°; N1-C2-C3-C4 178°; C4-C5-C6-O7 10° | 1.24
5: H11-N1-C2-C3 -65°; N1-C2-C3-C4 60°; C4-C5-C6-O7 9° | 1.32